Computed reaction enthalpies from bond strengths (gas phase, 298.15 K, bond dissociation enthalpies in kcal/mol, machine-learned potential, ±0.5 kcal/mol)

CN(C)C1CC(=O)N(O)C1 + chloromethane (CCl) → CON1CC(N(C)C)CC1=O + hydrogen chloride (Cl): ΔH 3.2 kcal/mol
  broken: O-H in CN(C)C1CC(=O)N(O)C1 79.7, C-Cl in chloromethane (CCl) 83.6
  formed: O-C in CON1CC(N(C)C)CC1=O 57.1, H-Cl in hydrogen chloride (Cl) 103.0

CN(C)N1CC(Br)CC1=O + chloromethane (CCl) → methane (C) + CN(C)N1C(=O)CC(Br)C1Cl: ΔH -6.3 kcal/mol
  broken: H-C in CN(C)N1CC(Br)CC1=O 88.1, C-Cl in chloromethane (CCl) 83.6
  formed: H-C in methane (C) 104.7, C-Cl in CN(C)N1C(=O)CC(Br)C1Cl 73.3